Computed electron affinities of radicals (gas phase, 298.15 K, ±0.02 eV)

| radical | anion | electron affinity (eV) |
| --- | --- | --- |
| COC(=O)[CH]N(C)C(=O)CS | COC(=O)[CH-]N(C)C(=O)CS | 2.216 |
| COC(=O)CN(C)C(=O)[CH]S | COC(=O)CN(C)C(=O)[CH-]S | 1.631 |
| COC(=O)CN(C)C(=O)C[S] | COC(=O)CN(C)C(=O)C[S-] | 2.580 |
| C=C[C](O)C(=O)OCC(C)(C)C | C=C[C-](O)C(=O)OCC(C)(C)C | 1.486 |
| C=CC([O])C(=O)OCC(C)(C)C | C=CC([O-])C(=O)OCC(C)(C)C | 2.562 |